## Bonds broken and formed (computed, isolated molecules, 298.15 K, bond dissociation enthalpies in kcal/mol, machine-learned potential, ±0.5 kcal/mol)

CN(C)C1CCCCS1 + S (hydrogen sulfide) -> SC1CCCCS1 + CNC (dimethylamine); broken C-N in CN(C)C1CCCCS1 73.2, S-H in S (hydrogen sulfide) 90.9; formed C-S in SC1CCCCS1 68.0, N-H in CNC (dimethylamine) 93.8; ΔH 164.1 - 161.8 = 2.3 kcal/mol